Acidities (calculated, gas phase, 298.15 K, ±0.02 eV):

CC(=O)OCC(=O)N(C)CC(=O)O

ion formed                     atom  deprotonation enthalpy (eV)
CC(=O)OCC(=O)N(C)CC(=O)[O-]    O     14.316
[CH2-]C(=O)OCC(=O)N(C)CC(=O)O  C     15.049
CC(=O)O[CH-]C(=O)N(C)CC(=O)O   C     15.061
CC(=O)OCC(=O)N(C)[CH-]C(=O)O   C     15.201

CC(=O)OCC(=O)N(C)CC(C)(C)C

ion formed                       atom  deprotonation enthalpy (eV)
[CH2-]C(=O)OCC(=O)N(C)CC(C)(C)C  C     15.712
CC(=O)O[CH-]C(=O)N(C)CC(C)(C)C   C     15.951

CC(=O)OCC(=O)N(C)CC(C)C

ion formed                    atom  deprotonation enthalpy (eV)
[CH2-]C(=O)OCC(=O)N(C)CC(C)C  C     15.688
CC(=O)O[CH-]C(=O)N(C)CC(C)C   C     16.010

CC(=O)OCC(=O)N(C)CC1CC1

ion formed                    atom  deprotonation enthalpy (eV)
[CH2-]C(=O)OCC(=O)N(C)CC1CC1  C     15.730
CC(=O)O[CH-]C(=O)N(C)CC1CC1   C     15.990